# Conformers, computed (gas phase, atoms numbered as in the SMILES, hydrogens last, ±0.4 kJ/mol)

## CC(=O)C[C@H](c1nncc(O/C=N\c2ccccc2)n1)S(N)(=O)=O

conformer	shape	energy above the lowest (kJ/mol)
1	C1-C2-C4-C5 152°; C2-C4-C5-C6 -71°; C4-C5-C6-N7 8°; C9-C10-O11-C12 -158°; C10-O11-C12-N13 -155°; hydrogen bond N22-H···N20 2.30 Å	0.00
2	C1-C2-C4-C5 -156°; C2-C4-C5-C6 56°; C4-C5-C6-N7 13°; C9-C10-O11-C12 174°; C10-O11-C12-N13 179°; hydrogen bond N22-H···O3 2.03 Å	0.05
3	C1-C2-C4-C5 164°; C2-C4-C5-C6 67°; C4-C5-C6-N7 -147°; C9-C10-O11-C12 -167°; C10-O11-C12-N13 -169°; hydrogen bond N22-H···N7 2.21 Å; hydrogen bond N22-H···O3 2.24 Å	2.55
4	C1-C2-C4-C5 -146°; C2-C4-C5-C6 60°; C4-C5-C6-N7 -6°; C9-C10-O11-C12 -174°; C10-O11-C12-N13 -173°; hydrogen bond N22-H···O3 2.04 Å	3.07
5	C1-C2-C4-C5 126°; C2-C4-C5-C6 54°; C4-C5-C6-N7 -109°; C9-C10-O11-C12 -157°; C10-O11-C12-N13 44°; hydrogen bond N22-H···N7 2.23 Å	8.43

## CC(=O)C[C@]1(C#CCl)[C@@H](C(F)F)[C@@H](O)C[C@H]1F

conformer	shape	energy above the lowest (kJ/mol)
1	C1-C2-C4-C5 -170°; C2-C4-C5-C6 176°; C5-C9-C10-F11 -65°; C9-C13-O14-H26 -77°	0.00
2	C1-C2-C4-C5 -161°; C2-C4-C5-C6 172°; C5-C9-C10-F11 -59°; C9-C13-O14-H26 67°	0.38
3	C1-C2-C4-C5 104°; C2-C4-C5-C6 -54°; C5-C9-C10-F11 -61°; C9-C13-O14-H26 79°	4.26
4	C1-C2-C4-C5 -164°; C2-C4-C5-C6 173°; C5-C9-C10-F11 -59°; C9-C13-O14-H26 -174°	5.56
5	C1-C2-C4-C5 -162°; C2-C4-C5-C6 174°; C5-C9-C10-F11 -72°; C9-C13-O14-H26 57°	8.51

## CC(=O)C[C@]1(C#CCl)[C@@H](F)C[C@H](O)[C@@H]1C(F)F

conformer	shape	energy above the lowest (kJ/mol)
1	C1-C2-C4-C5 -105°; C2-C4-C5-C6 60°; C11-C12-O13-H27 77°; C12-C14-C15-F16 -177°	0.00
2	C1-C2-C4-C5 -173°; C2-C4-C5-C6 62°; C11-C12-O13-H27 -179°; C12-C14-C15-F16 54°	0.49
3	C1-C2-C4-C5 -176°; C2-C4-C5-C6 -53°; C11-C12-O13-H27 -171°; C12-C14-C15-F16 66°	2.81
4	C1-C2-C4-C5 -175°; C2-C4-C5-C6 -64°; C11-C12-O13-H27 74°; C12-C14-C15-F16 -66°	3.50

## CC(=O)C[C@]1(N)CCC[C@H]1NN

conformer	shape	energy above the lowest (kJ/mol)
1	C1-C2-C4-C5 -111°; C2-C4-C5-N6 -59°; C4-C5-N6-H18 35°; C9-C10-N11-N12 -66°; C10-N11-N12-H28 82°; hydrogen bond N6-H···O3 2.18 Å	0.00
2	C1-C2-C4-C5 172°; C2-C4-C5-N6 61°; C4-C5-N6-H18 -178°; C9-C10-N11-N12 175°; C10-N11-N12-H28 -85°; hydrogen bond N6-H···O3 2.17 Å	1.35
3	C1-C2-C4-C5 168°; C2-C4-C5-N6 62°; C4-C5-N6-H18 70°; C9-C10-N11-N12 -156°; C10-N11-N12-H28 -159°; hydrogen bond N6-H···O3 2.24 Å	1.77
4	C1-C2-C4-C5 100°; C2-C4-C5-N6 -49°; C4-C5-N6-H18 99°; C9-C10-N11-N12 -59°; C10-N11-N12-H28 157°; hydrogen bond N11-H···O3 2.05 Å	2.85
5	C1-C2-C4-C5 -91°; C2-C4-C5-N6 72°; C4-C5-N6-H18 86°; C9-C10-N11-N12 -152°; C10-N11-N12-H28 29°	6.26

## CC(=O)C[C@]1(N)CCC[C@@H]1NN

conformer	shape	energy above the lowest (kJ/mol)
1	C1-C2-C4-C5 173°; C2-C4-C5-N6 62°; C4-C5-N6-H18 178°; C9-C10-N11-N12 -176°; C10-N11-N12-H28 20°; hydrogen bond N6-H···O3 2.21 Å; hydrogen bond N12-H···N6 2.18 Å	0.00
2	C1-C2-C4-C5 -180°; C2-C4-C5-N6 60°; C4-C5-N6-H18 -180°; C9-C10-N11-N12 72°; C10-N11-N12-H28 32°; hydrogen bond N6-H···O3 2.20 Å	0.45
3	C1-C2-C4-C5 -152°; C2-C4-C5-N6 -67°; C4-C5-N6-H18 51°; C9-C10-N11-N12 -49°; C10-N11-N12-H28 -161°; hydrogen bond N6-H···O3 2.21 Å	3.08
4	C1-C2-C4-C5 -135°; C2-C4-C5-N6 -59°; C4-C5-N6-H18 -82°; C9-C10-N11-N12 64°; C10-N11-N12-H28 81°; hydrogen bond N6-H···O3 2.09 Å	4.02
5	C1-C2-C4-C5 -174°; C2-C4-C5-N6 -62°; C4-C5-N6-H18 56°; C9-C10-N11-N12 71°; C10-N11-N12-H28 -87°; hydrogen bond N6-H···O3 2.30 Å	4.40

## CC(=O)C[C@H]1C[C@H]1Cc1cnccc1C(=O)O

conformer	shape	energy above the lowest (kJ/mol)
1	C1-C2-C4-C5 174°; C2-C4-C5-C6 -165°; C6-C7-C8-C9 131°; C7-C8-C9-C10 -133°; C13-C14-C15-O16 -105°; hydrogen bond O17-H···O3 1.81 Å	0.00
2	C1-C2-C4-C5 -179°; C2-C4-C5-C6 -145°; C6-C7-C8-C9 -79°; C7-C8-C9-C10 -86°; C13-C14-C15-O16 -165°	10.24
3	C1-C2-C4-C5 155°; C2-C4-C5-C6 -172°; C6-C7-C8-C9 149°; C7-C8-C9-C10 0°; C13-C14-C15-O16 -170°	11.97
4	C1-C2-C4-C5 -170°; C2-C4-C5-C6 91°; C6-C7-C8-C9 -78°; C7-C8-C9-C10 -87°; C13-C14-C15-O16 -162°	13.43